Acidities (computed, isolated molecules, 298.15 K, from a machine-learned potential, ±1.9 kJ/mol)

**CN(C)CC(N)CF**

ion formed: atom; deprotonation enthalpy (kJ/mol)
CN(C)CC([NH-])CF: N; 1625.7

**CN(C)CCN**

CN(C)CC[NH-]: N; 1659.6

**COC(=O)CC(N)CF**

COC(=O)[CH-]C(N)CF: C; 1516.4
COC(=O)CC([NH-])CF: N; 1606.1